## Calculated isomers of C14H23N3O (gas phase, 298.15 K, from a machine-learned potential, ±0.3 kcal/mol)

| isomer | relative enthalpy (kcal/mol) |
| --- | --- |
| CC[C@@H]1CN[C@@H]2C[C@H](OCc3cn[nH]c3)C[C@H]2C1 | 2.0 |
| CC[C@@H]1CN[C@@H]2C[C@@H](OCc3cn[nH]c3)C[C@@H]2C1 | 1.5 |
| CC[C@@H]1CN[C@H]2C[C@@H](OCc3cn[nH]c3)C[C@@H]2C1 | 0.2 |
| CC[C@@H]1CN[C@H]2C[C@@H](OCc3cn[nH]c3)C[C@H]2C1 | 0.0 |